Calculated proton affinities (isolated molecules, 298.15 K, ±0.02 eV)

CCCOc1cccc(C=O)c1:

ion formed: atom; proton affinity (eV)
CCCOc1cccc(C=[OH+])c1: O; 8.814
CCC[OH+]c1cccc(C=O)c1: O; 8.162

N#Cc1ccnc(C#N)c1:

N#Cc1cc[nH+]c(C#N)c1: N; 8.565
N#Cc1ccnc(C#[NH+])c1: N; 7.947
N#Cc1cc(C#[NH+])ccn1: N; 7.702

O=C(O)COCOCc1ccco1:

O=C(O)COC[OH+]Cc1ccco1: O; 9.123
O=C(O)C[OH+]COCc1ccco1: O; 8.830

OCN=CCC(F)(F)F:

OC[NH+]=CCC(F)(F)F: N; 9.147
[OH2+]CN=CCC(F)(F)F: O; 7.901

CCNC(=O)C(CCN)C(C)(C)C:

CCNC(=O)C(CC[NH3+])C(C)(C)C: N; 10.348

CSC1CCCC(Br)N1CC1(Br)Cc2c(C(F)(F)F)cc(C)cc21:

CSC1CCCC(Br)[NH+]1CC1(Br)Cc2c(C(F)(F)F)cc(C)cc21: N; 9.576

CC(=O)N(S)C(=O)O:

CC(=O)N(S)C(O)=[OH+]: O; 8.709

OCc1c[nH]nn1:

OCc1c[nH]n[nH+]1: N; 9.512
OCc1c[nH][nH+]n1: N; 8.905